Calculated bonds broken and formed (gas phase, 298.15 K, bond dissociation enthalpies in kcal/mol, machine-learned potential, ±0.6 kcal/mol)

CC(C)COc1cccc(Cc2ccccc2)c1 + hydrogen sulfide (S) → CC(C)COc1cccc(S)c1 + toluene (Cc1ccccc1); broken C-C in CC(C)COc1cccc(Cc2ccccc2)c1 90.6, S-H in hydrogen sulfide (S) 90.9; formed C-S in CC(C)COc1cccc(S)c1 87.5, C-H in toluene (Cc1ccccc1) 89.5; ΔH 181.5 - 177.0 = 4.5 kcal/mol

CCc1cccc(CCl)c1 + water (O) → OCc1cccc(CCl)c1 + methane (C); broken C-C in CCc1cccc(CCl)c1 77.7, O-H in water (O) 118.6; formed C-O in OCc1cccc(CCl)c1 81.4, C-H in methane (C) 104.7; ΔH 196.3 - 186.1 = 10.2 kcal/mol